**Bond lengths and angles of CN(CC#N)c1noc([C@@H](O)c2nnns2)n1 (calculated, gas phase, atoms numbered as in the SMILES, hydrogens last)**

{"bond": "C1-N2", "length_angstrom": 1.457}
{"bond": "N2-C3", "length_angstrom": 1.448}
{"bond": "C3-C4", "length_angstrom": 1.477}
{"bond": "C4#N5", "length_angstrom": 1.156}
{"bond": "N2-C6", "length_angstrom": 1.368}
{"bond": "C6:N7", "length_angstrom": 1.311}
{"bond": "N7:O8", "length_angstrom": 1.415}
{"bond": "O8:C9", "length_angstrom": 1.318}
{"bond": "C9-C10", "length_angstrom": 1.501}
{"bond": "C10-O11", "length_angstrom": 1.403}
{"bond": "C10-C12", "length_angstrom": 1.502}
{"bond": "C12:N13", "length_angstrom": 1.305}
{"bond": "N13:N14", "length_angstrom": 1.358}
{"bond": "N14:N15", "length_angstrom": 1.278}
{"bond": "N15:S16", "length_angstrom": 1.677}
{"bond": "C9:N17", "length_angstrom": 1.293}
{"bond": "N17:C6", "length_angstrom": 1.380}
{"bond": "S16:C12", "length_angstrom": 1.693}

{"angle": "C1-N2-C3", "value_degrees": 115.9}
{"angle": "C1-N2-C6", "value_degrees": 115.9}
{"angle": "C3-N2-C6", "value_degrees": 116.2}
{"angle": "N2-C3-C4", "value_degrees": 112.6}
{"angle": "C3-C4-N5", "value_degrees": 177.4}
{"angle": "N2-C6-N7", "value_degrees": 123.2}
{"angle": "N2-C6-N17", "value_degrees": 122.0}
{"angle": "N7-C6-N17", "value_degrees": 114.8}
{"angle": "C6-N7-O8", "value_degrees": 102.7}
{"angle": "N7-O8-C9", "value_degrees": 106.1}
{"angle": "O8-C9-C10", "value_degrees": 120.6}
{"angle": "O8-C9-N17", "value_degrees": 115.1}
{"angle": "C10-C9-N17", "value_degrees": 124.3}
{"angle": "C9-C10-O11", "value_degrees": 109.6}